# Computed heats of reaction (gas phase, 298.15 K, ±0.8 kcal/mol)

{"reaction": "methanol (CO) + Cc1ccc2ccc(CN)cc2n1 -> NCc1ccc2ccc(CO)nc2c1 + methane (C)", "type": "reverse of the exchange of groups with methane", "heat_of_reaction_kcal_per_mol": -7.3, "delta_g_kcal_per_mol": -4.6, "log10_k": 3.3}
{"reaction": "NCc1cc(Cl)c2ccc(CO)nc2c1 + hydrogen chloride (Cl) -> NCc1ccc2ccc(CO)nc2c1 + chlorine (ClCl)", "type": "reverse of the chlorination of the aromatic ring", "heat_of_reaction_kcal_per_mol": 29.3, "delta_g_kcal_per_mol": 28.8, "log10_k": -21.1}
{"reaction": "NCc1ccc2ccc(CO)nc2c1[N+](=O)[O-] + water (O) -> NCc1ccc2ccc(CO)nc2c1 + nitric acid (O[N+](=O)[O-])", "type": "reverse of the nitration of the aromatic ring with nitric acid", "heat_of_reaction_kcal_per_mol": 24.8, "delta_g_kcal_per_mol": 23.3, "log10_k": -17.1}
{"reaction": "NCc1ccc2cc(Cl)c(CO)nc2c1 + hydrogen chloride (Cl) -> NCc1ccc2ccc(CO)nc2c1 + chlorine (ClCl)", "type": "reverse of the chlorination of the aromatic ring", "heat_of_reaction_kcal_per_mol": 28.7, "delta_g_kcal_per_mol": 28.0, "log10_k": -20.5}
{"reaction": "NCc1cc([N+](=O)[O-])c2ccc(Cl)nc2c1 + water (O) -> NCc1ccc2ccc(Cl)nc2c1 + nitric acid (O[N+](=O)[O-])", "type": "reverse of the nitration of the aromatic ring with nitric acid", "heat_of_reaction_kcal_per_mol": 26.6, "delta_g_kcal_per_mol": 25.2, "log10_k": -18.5}
{"reaction": "NCc1cc2nc(Cl)ccc2cc1Cl + hydrogen chloride (Cl) -> NCc1ccc2ccc(Cl)nc2c1 + chlorine (ClCl)", "type": "reverse of the chlorination of the aromatic ring", "heat_of_reaction_kcal_per_mol": 29.2, "delta_g_kcal_per_mol": 28.4, "log10_k": -20.8}
{"reaction": "NC(Cl)c1ccc2ccc(Cl)nc2c1 + hydrogen chloride (Cl) -> NCc1ccc2ccc(Cl)nc2c1 + chlorine (ClCl)", "type": "reverse of the chlorination of a saturated carbon", "heat_of_reaction_kcal_per_mol": 33.7, "delta_g_kcal_per_mol": 32.6, "log10_k": -23.9}
{"reaction": "NCc1ccc2ccc(Cl)nc2c1[N+](=O)[O-] + water (O) -> NCc1ccc2ccc(Cl)nc2c1 + nitric acid (O[N+](=O)[O-])", "type": "reverse of the nitration of the aromatic ring with nitric acid", "heat_of_reaction_kcal_per_mol": 24.1, "delta_g_kcal_per_mol": 22.8, "log10_k": -16.7}
{"reaction": "NCc1ccc2cc([N+](=O)[O-])c(N)nc2c1 + water (O) -> NCc1ccc2ccc(N)nc2c1 + nitric acid (O[N+](=O)[O-])", "type": "reverse of the nitration of the aromatic ring with nitric acid", "heat_of_reaction_kcal_per_mol": 30.2, "delta_g_kcal_per_mol": 29.0, "log10_k": -21.3}
{"reaction": "NCc1ccc2cc(Cl)c(N)nc2c1 + hydrogen chloride (Cl) -> NCc1ccc2ccc(N)nc2c1 + chlorine (ClCl)", "type": "reverse of the chlorination of the aromatic ring", "heat_of_reaction_kcal_per_mol": 29.6, "delta_g_kcal_per_mol": 29.1, "log10_k": -21.3}
{"reaction": "NCc1ccc2c(Cl)cc(N)nc2c1 + hydrogen chloride (Cl) -> NCc1ccc2ccc(N)nc2c1 + chlorine (ClCl)", "type": "reverse of the chlorination of the aromatic ring", "heat_of_reaction_kcal_per_mol": 29.5, "delta_g_kcal_per_mol": 29.0, "log10_k": -21.3}
{"reaction": "methylamine (CN) + Cc1ccc2ccc(N)nc2c1 -> NCc1ccc2ccc(N)nc2c1 + methane (C)", "type": "reverse of the exchange of groups with methane", "heat_of_reaction_kcal_per_mol": -4.0, "delta_g_kcal_per_mol": -1.7, "log10_k": 1.3}
{"reaction": "NCc1cc2nc(O)ccc2cc1[N+](=O)[O-] + water (O) -> NCc1ccc2ccc(O)nc2c1 + nitric acid (O[N+](=O)[O-])", "type": "reverse of the nitration of the aromatic ring with nitric acid", "heat_of_reaction_kcal_per_mol": 28.4, "delta_g_kcal_per_mol": 26.5, "log10_k": -19.4}
{"reaction": "NC(Cl)c1ccc2ccc(O)nc2c1 + hydrogen chloride (Cl) -> NCc1ccc2ccc(O)nc2c1 + chlorine (ClCl)", "type": "reverse of the chlorination of a saturated carbon", "heat_of_reaction_kcal_per_mol": 34.0, "delta_g_kcal_per_mol": 32.9, "log10_k": -24.1}
{"reaction": "NCc1cc2nc(O)ccc2cc1Cl + hydrogen chloride (Cl) -> NCc1ccc2ccc(O)nc2c1 + chlorine (ClCl)", "type": "reverse of the chlorination of the aromatic ring", "heat_of_reaction_kcal_per_mol": 29.6, "delta_g_kcal_per_mol": 28.8, "log10_k": -21.1}
{"reaction": "methylamine (CN) + Cc1ccc2ccc(O)nc2c1 -> NCc1ccc2ccc(O)nc2c1 + methane (C)", "type": "reverse of the exchange of groups with methane", "heat_of_reaction_kcal_per_mol": -4.0, "delta_g_kcal_per_mol": -1.7, "log10_k": 1.3}
{"reaction": "NCc1ccc2cc([N+](=O)[O-])c(S)cc2n1 + water (O) -> NCc1ccc2ccc(S)cc2n1 + nitric acid (O[N+](=O)[O-])", "type": "reverse of the nitration of the aromatic ring with nitric acid", "heat_of_reaction_kcal_per_mol": 26.1, "delta_g_kcal_per_mol": 24.5, "log10_k": -18.0}
{"reaction": "NCc1cc(Cl)c2ccc(S)cc2n1 + hydrogen chloride (Cl) -> NCc1ccc2ccc(S)cc2n1 + chlorine (ClCl)", "type": "reverse of the chlorination of the aromatic ring", "heat_of_reaction_kcal_per_mol": 29.4, "delta_g_kcal_per_mol": 28.8, "log10_k": -21.1}
{"reaction": "NCc1ccc2c([N+](=O)[O-])cc(S)cc2n1 + water (O) -> NCc1ccc2ccc(S)cc2n1 + nitric acid (O[N+](=O)[O-])", "type": "reverse of the nitration of the aromatic ring with nitric acid", "heat_of_reaction_kcal_per_mol": 26.1, "delta_g_kcal_per_mol": 24.7, "log10_k": -18.1}
{"reaction": "NCc1ccc2cc(Cl)c(S)cc2n1 + hydrogen chloride (Cl) -> NCc1ccc2ccc(S)cc2n1 + chlorine (ClCl)", "type": "reverse of the chlorination of the aromatic ring", "heat_of_reaction_kcal_per_mol": 28.4, "delta_g_kcal_per_mol": 28.1, "log10_k": -20.6}
{"reaction": "NCc1cc([N+](=O)[O-])c2ccc(S)nc2c1 + water (O) -> NCc1ccc2ccc(S)nc2c1 + nitric acid (O[N+](=O)[O-])", "type": "reverse of the nitration of the aromatic ring with nitric acid", "heat_of_reaction_kcal_per_mol": 27.1, "delta_g_kcal_per_mol": 25.6, "log10_k": -18.8}
{"reaction": "NCc1cc(Cl)c2ccc(S)nc2c1 + hydrogen chloride (Cl) -> NCc1ccc2ccc(S)nc2c1 + chlorine (ClCl)", "type": "reverse of the chlorination of the aromatic ring", "heat_of_reaction_kcal_per_mol": 29.4, "delta_g_kcal_per_mol": 28.9, "log10_k": -21.2}
{"reaction": "methylamine (CN) + Cc1ccc2ccc(S)nc2c1 -> NCc1ccc2ccc(S)nc2c1 + methane (C)", "type": "reverse of the exchange of groups with methane", "heat_of_reaction_kcal_per_mol": -4.0, "delta_g_kcal_per_mol": -1.7, "log10_k": 1.3}
{"reaction": "NCc1cc2nc(S)ccc2cc1[N+](=O)[O-] + water (O) -> NCc1ccc2ccc(S)nc2c1 + nitric acid (O[N+](=O)[O-])", "type": "reverse of the nitration of the aromatic ring with nitric acid", "heat_of_reaction_kcal_per_mol": 28.0, "delta_g_kcal_per_mol": 26.0, "log10_k": -19.0}
{"reaction": "NC(Cl)c1ccc2ccc([N+](=O)[O-])cc2n1 + hydrogen chloride (Cl) -> NCc1ccc2ccc([N+](=O)[O-])cc2n1 + chlorine (ClCl)", "type": "reverse of the chlorination of a saturated carbon", "heat_of_reaction_kcal_per_mol": 34.2, "delta_g_kcal_per_mol": 32.9, "log10_k": -24.1}
{"reaction": "NCc1ccc2cc(Cl)c([N+](=O)[O-])cc2n1 + hydrogen chloride (Cl) -> NCc1ccc2ccc([N+](=O)[O-])cc2n1 + chlorine (ClCl)", "type": "reverse of the chlorination of the aromatic ring", "heat_of_reaction_kcal_per_mol": 21.8, "delta_g_kcal_per_mol": 21.1, "log10_k": -15.5}
{"reaction": "NCc1ccc2ccc(N)cc2n1 + 2 water (O) -> NCc1ccc2ccc([N+](=O)[O-])cc2n1 + 3 hydrogen ([H][H])", "type": "reverse of the reduction of the nitro group with hydrogen", "heat_of_reaction_kcal_per_mol": 110.8, "delta_g_kcal_per_mol": 107.6, "log10_k": -78.9}
{"reaction": "NCc1ccc2ccc([N+](=O)[O-])c([N+](=O)[O-])c2n1 + water (O) -> NCc1ccc2ccc([N+](=O)[O-])cc2n1 + nitric acid (O[N+](=O)[O-])", "type": "reverse of the nitration of the aromatic ring with nitric acid", "heat_of_reaction_kcal_per_mol": 17.9, "delta_g_kcal_per_mol": 16.2, "log10_k": -11.8}
{"reaction": "NCc1ccc2c([N+](=O)[O-])cc([N+](=O)[O-])nc2c1 + water (O) -> NCc1ccc2ccc([N+](=O)[O-])nc2c1 + nitric acid (O[N+](=O)[O-])", "type": "reverse of the nitration of the aromatic ring with nitric acid", "heat_of_reaction_kcal_per_mol": 23.0, "delta_g_kcal_per_mol": 21.6, "log10_k": -15.9}
{"reaction": "NC(Cl)c1ccc2ccc([N+](=O)[O-])nc2c1 + hydrogen chloride (Cl) -> NCc1ccc2ccc([N+](=O)[O-])nc2c1 + chlorine (ClCl)", "type": "reverse of the chlorination of a saturated carbon", "heat_of_reaction_kcal_per_mol": 33.3, "delta_g_kcal_per_mol": 32.3, "log10_k": -23.7}
{"reaction": "methylamine (CN) + Cc1ccc2ccc([N+](=O)[O-])nc2c1 -> NCc1ccc2ccc([N+](=O)[O-])nc2c1 + methane (C)", "type": "reverse of the exchange of groups with methane", "heat_of_reaction_kcal_per_mol": -4.2, "delta_g_kcal_per_mol": -1.9, "log10_k": 1.4}
{"reaction": "NCc1ccc2ccc(N)nc2c1 + 2 water (O) -> NCc1ccc2ccc([N+](=O)[O-])nc2c1 + 3 hydrogen ([H][H])", "type": "reverse of the reduction of the nitro group with hydrogen", "heat_of_reaction_kcal_per_mol": 117.6, "delta_g_kcal_per_mol": 114.3, "log10_k": -83.8}
{"reaction": "NCc1ccc2cc(Cl)cnc2c1 + hydrogen chloride (Cl) -> NCc1ccc2cccnc2c1 + chlorine (ClCl)", "type": "reverse of the chlorination of the aromatic ring", "heat_of_reaction_kcal_per_mol": 28.8, "delta_g_kcal_per_mol": 28.3, "log10_k": -20.7}
{"reaction": "NC(Cl)c1ccc2cccnc2c1 + hydrogen chloride (Cl) -> NCc1ccc2cccnc2c1 + chlorine (ClCl)", "type": "reverse of the chlorination of a saturated carbon", "heat_of_reaction_kcal_per_mol": 33.9, "delta_g_kcal_per_mol": 32.9, "log10_k": -24.1}
{"reaction": "NCc1ccc2cccnc2c1[N+](=O)[O-] + water (O) -> NCc1ccc2cccnc2c1 + nitric acid (O[N+](=O)[O-])", "type": "reverse of the nitration of the aromatic ring with nitric acid", "heat_of_reaction_kcal_per_mol": 25.1, "delta_g_kcal_per_mol": 23.7, "log10_k": -17.4}
{"reaction": "NCc1ccc2ccc(Cl)nc2c1 + hydrogen chloride (Cl) -> NCc1ccc2cccnc2c1 + chlorine (ClCl)", "type": "reverse of the chlorination of the aromatic ring", "heat_of_reaction_kcal_per_mol": 31.6, "delta_g_kcal_per_mol": 31.1, "log10_k": -22.8}
{"reaction": "Nc1cc(Cl)c2ccc(-c3ccccc3)cc2n1 + hydrogen chloride (Cl) -> Nc1ccc2ccc(-c3ccccc3)cc2n1 + chlorine (ClCl)", "type": "reverse of the chlorination of the aromatic ring", "heat_of_reaction_kcal_per_mol": 29.5, "delta_g_kcal_per_mol": 28.8, "log10_k": -21.1}
{"reaction": "Nc1ccc2ccc(-c3ccccc3)c([N+](=O)[O-])c2n1 + water (O) -> Nc1ccc2ccc(-c3ccccc3)cc2n1 + nitric acid (O[N+](=O)[O-])", "type": "reverse of the nitration of the aromatic ring with nitric acid", "heat_of_reaction_kcal_per_mol": 24.7, "delta_g_kcal_per_mol": 23.3, "log10_k": -17.1}
{"reaction": "Nc1ccc2ccc(-c3ccccc3)c(Cl)c2n1 + hydrogen chloride (Cl) -> Nc1ccc2ccc(-c3ccccc3)cc2n1 + chlorine (ClCl)", "type": "reverse of the chlorination of the aromatic ring", "heat_of_reaction_kcal_per_mol": 25.9, "delta_g_kcal_per_mol": 25.2, "log10_k": -18.5}
{"reaction": "Nc1nc2cc(-c3ccccc3)ccc2cc1[N+](=O)[O-] + water (O) -> Nc1ccc2ccc(-c3ccccc3)cc2n1 + nitric acid (O[N+](=O)[O-])", "type": "reverse of the nitration of the aromatic ring with nitric acid", "heat_of_reaction_kcal_per_mol": 29.9, "delta_g_kcal_per_mol": 28.4, "log10_k": -20.8}
{"reaction": "Nc1ccc2cc(Cl)c(Br)nc2c1 + hydrogen chloride (Cl) -> Nc1ccc2ccc(Br)nc2c1 + chlorine (ClCl)", "type": "reverse of the chlorination of the aromatic ring", "heat_of_reaction_kcal_per_mol": 26.2, "delta_g_kcal_per_mol": 25.7, "log10_k": -18.8}
{"reaction": "Nc1ccc2ccc(Cl)nc2c1 + hydrogen bromide (Br) -> Nc1ccc2ccc(Br)nc2c1 + hydrogen chloride (Cl)", "type": "reverse of the exchange of bromine for chlorine", "heat_of_reaction_kcal_per_mol": -0.6, "delta_g_kcal_per_mol": -0.6, "log10_k": 0.5}
{"reaction": "Nc1ccc2ccc(Br)nc2c1[N+](=O)[O-] + water (O) -> Nc1ccc2ccc(Br)nc2c1 + nitric acid (O[N+](=O)[O-])", "type": "reverse of the nitration of the aromatic ring with nitric acid", "heat_of_reaction_kcal_per_mol": 25.4, "delta_g_kcal_per_mol": 23.8, "log10_k": -17.4}
{"reaction": "Nc1ccc2cc([N+](=O)[O-])c(Br)nc2c1 + water (O) -> Nc1ccc2ccc(Br)nc2c1 + nitric acid (O[N+](=O)[O-])", "type": "reverse of the nitration of the aromatic ring with nitric acid", "heat_of_reaction_kcal_per_mol": 22.4, "delta_g_kcal_per_mol": 21.1, "log10_k": -15.5}
{"reaction": "COC(=O)c1ccc2ccc(N)nc2c1 + water (O) -> Nc1ccc2ccc(C(=O)O)cc2n1 + methanol (CO)", "type": "reverse of the esterification with methanol", "heat_of_reaction_kcal_per_mol": 4.9, "delta_g_kcal_per_mol": 3.7, "log10_k": -2.7}
{"reaction": "Nc1cc(Cl)c2ccc(C(=O)O)cc2n1 + hydrogen chloride (Cl) -> Nc1ccc2ccc(C(=O)O)cc2n1 + chlorine (ClCl)", "type": "reverse of the chlorination of the aromatic ring", "heat_of_reaction_kcal_per_mol": 29.0, "delta_g_kcal_per_mol": 28.5, "log10_k": -20.9}
{"reaction": "Nc1ccc2c([N+](=O)[O-])cc(C(=O)O)cc2n1 + water (O) -> Nc1ccc2ccc(C(=O)O)cc2n1 + nitric acid (O[N+](=O)[O-])", "type": "reverse of the nitration of the aromatic ring with nitric acid", "heat_of_reaction_kcal_per_mol": 26.5, "delta_g_kcal_per_mol": 25.1, "log10_k": -18.4}
{"reaction": "Nc1ccc2ccccc2n1 + carbon dioxide (O=C=O) -> Nc1ccc2ccc(C(=O)O)cc2n1", "type": "reverse of the loss of carbon dioxide", "heat_of_reaction_kcal_per_mol": 4.0, "delta_g_kcal_per_mol": 14.6, "log10_k": -10.7}